Electron affinities of radicals (computed, gas phase, 298.15 K, machine-learned potential, ±0.5 kcal/mol):

radical,anion,electron affinity (kcal/mol)
CSC1=Nc2ccc(F)cc2[N]1,CSc1nc2ccc(F)cc2[n-]1,72.7